## Geometry (calculated, gas phase, Å, at the energy minimum)

25
C11H12N2
H -1.61 0.45 -2.47
H 0.67 -1.71 3.30
H 0.60 1.88 -1.21
N 3.02 -2.57 2.42
C -0.84 0.34 -0.59
C 2.28 -1.61 0.32
H 1.51 -0.68 -1.46
C 0.86 -1.48 2.25
N -0.68 0.39 -2.06
C 2.05 -1.91 1.67
H 3.63 -3.16 1.88
H 2.65 -3.07 3.21
H -1.27 3.41 -0.47
C -0.07 -0.77 1.51
C -0.45 1.60 -1.26
H -1.11 3.40 -2.22
H 3.20 -1.94 -0.15
H -1.85 0.31 -0.21
H -4.95 1.73 -1.74
C -1.39 2.79 -1.36
H -0.99 -0.45 1.99
C -3.94 2.03 -1.63
C 1.34 -0.90 -0.41
C -2.79 2.40 -1.49
C 0.15 -0.46 0.17
SMILES: C#CC[C@@H]1N[C@H]1c1ccc(N)cc1

26
C8H15BrOSi
C 0.68 -2.38 -2.27
H 0.04 4.21 -0.35
C 0.27 -2.64 0.75
H 0.51 0.09 1.29
H -2.54 -1.96 -2.02
H 1.31 -2.35 0.95
C 0.90 3.95 1.55
H 1.72 -2.08 -2.12
C 0.12 0.60 0.42
H 0.69 5.74 0.48
H -2.20 -3.50 -1.24
H 1.38 4.41 2.41
H 0.66 -3.46 -2.41
C -2.14 -2.42 -1.12
H 0.24 -3.73 0.68
C 0.71 2.48 1.65
H 0.33 -1.92 -3.19
Br -0.43 2.13 3.26
H -0.72 0.61 -1.46
C -0.34 -0.02 -0.66
O 0.13 1.97 0.51
H 1.63 1.96 1.91
C 0.53 4.67 0.50
Si -0.38 -1.87 -0.82
H -0.33 -2.35 1.62
H -2.79 -2.14 -0.29
SMILES: C=C[C@@H](Br)O/C=C/[Si](C)(C)C

27
C9H16N2
C 0.92 -0.23 3.11
C -0.98 -1.71 -1.87
H 2.13 0.80 4.59
H -1.08 -1.96 -2.92
H 0.75 -0.26 -3.45
H -2.56 0.51 -1.93
H -1.29 1.71 -2.27
H 1.58 -0.69 -1.96
H -0.25 -2.38 -1.42
H 2.45 1.29 2.92
C 1.66 0.99 3.62
H -1.89 1.59 0.01
H -1.94 -1.86 -1.37
N -0.76 0.98 1.71
C -0.54 -0.25 -1.72
H -1.63 0.42 -3.43
H 0.17 -0.54 3.85
C 0.46 -0.54 0.59
H 1.61 -1.07 2.98
H 1.14 1.00 -2.27
C 0.23 0.03 1.81
N -0.42 0.06 -0.29
C -1.12 0.97 0.44
H 1.14 -1.31 0.28
H 0.98 1.83 3.73
C 0.82 -0.04 -2.39
C -1.57 0.66 -2.37
SMILES: CCc1cn(C(C)(C)C)cn1

20
C6H11NO2
C -0.34 0.17 0.05
C -0.39 1.22 -0.78
C -0.55 -1.25 -0.37
H 0.07 2.67 0.71
H 2.38 -3.03 2.36
H -0.62 1.06 -1.83
C -0.20 2.64 -0.35
H 0.63 3.09 -0.89
H -0.83 -1.27 -1.43
H -2.17 3.09 -0.09
H -1.36 -1.69 0.20
O 2.24 -2.91 1.41
H 1.56 -1.66 -0.67
O 0.35 -2.03 2.21
H -0.13 0.34 1.10
H 0.57 -3.09 -0.63
C 0.70 -2.10 -0.18
H -1.59 3.57 -1.53
C 1.04 -2.32 1.27
N -1.36 3.51 -0.54
SMILES: NC/C=C/CCC(=O)O

30
C14H13NO2
C 1.72 -3.63 2.49
C 1.07 -2.53 1.85
H -2.72 1.97 -2.48
H 1.53 1.03 -0.95
O 0.96 -2.22 4.05
C 1.63 -3.39 3.82
C 0.57 0.82 -0.51
O 0.72 0.40 0.76
N -0.84 2.39 -5.24
C -1.83 1.94 -3.10
C -0.58 0.99 -1.19
H 0.96 -2.37 0.79
C 0.31 1.92 -4.74
H 1.42 1.06 -3.14
H -1.11 0.95 1.55
H -0.24 -0.19 4.90
C -0.48 0.19 3.92
H -1.53 0.82 -0.71
H 2.20 -4.48 2.03
C 0.46 1.44 -3.44
H -1.02 -0.70 0.88
H 1.15 1.92 -5.41
C -1.88 2.39 -4.41
C -0.11 -0.46 2.81
H -2.81 2.76 -4.81
H -1.03 1.12 3.85
H 1.96 -3.92 4.69
C 0.63 -1.71 2.84
C -0.63 1.45 -2.57
C -0.48 0.06 1.46
SMILES: C=C(CO/C=C/c1ccncc1)c1ccco1

24
C9H13FO
O 2.85 0.37 1.38
H 1.62 -0.01 -3.15
C 0.58 0.84 0.72
H 1.54 1.14 2.69
C 0.97 0.52 -0.68
H -2.66 0.41 0.91
H -0.10 2.05 -1.63
H -2.26 -2.45 0.32
C 1.76 0.79 1.67
C -0.33 -1.63 1.19
C -0.49 -0.09 1.30
H -1.73 -0.15 -0.50
H 1.64 -0.33 -0.82
C -1.85 -0.23 0.58
H -2.36 -1.84 1.98
C 0.56 1.20 -1.75
C -1.86 -1.72 1.02
H 0.18 1.86 0.77
H 0.17 -1.90 0.27
H -0.67 0.17 2.35
F -0.15 0.58 -3.91
C 0.97 0.86 -3.13
H 1.48 1.70 -3.62
H 0.13 -2.15 2.02
SMILES: O=C[C@@H](/C=C/CF)C1CCC1